Bond dissociation enthalpies, calculated (isolated molecules, 298.15 K, from a machine-learned potential, ±0.5 kcal/mol)

**CC1(c2cccs2)OCCO1**

bond,radicals formed,bond dissociation enthalpy (kcal/mol)
C-H,CC1(c2cc[c]s2)OCCO1 + [H] (hydrogen atom),117.4
C-H,CC1(c2[c]ccs2)OCCO1 + [H] (hydrogen atom),116.1
C-H,CC1(c2c[c]cs2)OCCO1 + [H] (hydrogen atom),115.3
C-H,[CH2]C1(c2cccs2)OCCO1 + [H] (hydrogen atom),104.7
C-C,C[C]1OCCO1 + [c]1cccs1,103.7
C-H,CC1(c2cccs2)O[CH]CO1 + [H] (hydrogen atom),95.8
C-C,[CH3] (methyl radical) + c1csc([C]2OCCO2)c1,77.5

**COC(=O)c1cc(C#N)oc1S**

bond,radicals formed,bond dissociation enthalpy (kcal/mol)
C-C,COC(=O)c1c[c]oc1S + [C]#N,139.0
C-H,COC(=O)c1[c]c(C#N)oc1S + [H] (hydrogen atom),121.9
C-C,CO[C]=O + N#Cc1c[c]c(S)o1,118.2
C-O,C[O] (methoxy radical) + N#Cc1cc([C]=O)c(S)o1,103.0
C-H,[CH2]OC(=O)c1cc(C#N)oc1S + [H] (hydrogen atom),99.7
C-S,COC(=O)c1[c]oc(C#N)c1 + [SH] (sulfanyl radical),99.0
C-O,[CH3] (methyl radical) + N#Cc1cc(C([O])=O)c(S)o1,91.1
S-H,COC(=O)c1cc(C#N)oc1[S] + [H] (hydrogen atom),81.2

**N#CCS(=O)(=O)NCO**

bond,radicals formed,bond dissociation enthalpy (kcal/mol)
C-C,[C]#N + [CH2]S(=O)(=O)NCO,117.5
O-H,N#CCS(=O)(=O)NC[O] + [H] (hydrogen atom),107.5
N-H,N#CCS(=O)(=O)[N]CO + [H] (hydrogen atom),106.6
C-H,N#CCS(=O)(=O)N[CH]O + [H] (hydrogen atom),97.6
C-H,N#C[CH]S(=O)(=O)NCO + [H] (hydrogen atom),96.7
C-O,[CH2]NS(=O)(=O)CC#N + [OH] (hydroxyl radical),95.5
C-N,N#CCS([NH])(=O)=O + [CH2]O,94.0
N-S,N#CC[S](=O)=O + [NH]CO,79.3
C-S,[CH2]C#N + O=[S](=O)NCO,64.5